# Electron affinities of radicals, computed (isolated molecules, 298.15 K, machine-learned potential, ±0.02 eV)

{"radical": "[O]C(=O)c1cccc(CCl)c1", "anion": "O=C([O-])c1cccc(CCl)c1", "electron_affinity_ev": 3.775}
{"radical": "[O]C(=O)c1cccc(Cc2ccccc2)c1", "anion": "O=C([O-])c1cccc(Cc2ccccc2)c1", "electron_affinity_ev": 3.646}
{"radical": "[O]C(=O)c1cccc(Cl)c1", "anion": "O=C([O-])c1cccc(Cl)c1", "electron_affinity_ev": 3.842}
{"radical": "[O]C(=O)c1cccc([N+](=O)[O-])c1", "anion": "O=C([O-])c1cccc([N+](=O)[O-])c1", "electron_affinity_ev": 4.096}
{"radical": "[O]Cc1cccc(C=O)c1", "anion": "O=Cc1cccc(C[O-])c1", "electron_affinity_ev": 2.475}
{"radical": "O=Cc1cccc([S])c1", "anion": "O=Cc1cccc([S-])c1", "electron_affinity_ev": 2.750}
{"radical": "[O]CCc1cccc([N+](=O)[O-])c1", "anion": "O=[N+]([O-])c1cccc(CC[O-])c1", "electron_affinity_ev": 2.492}
{"radical": "[O]Cc1cccc([N+](=O)[O-])c1", "anion": "O=[N+]([O-])c1cccc(C[O-])c1", "electron_affinity_ev": 2.618}